Computed enthalpies of isomers (isolated molecules, 298.15 K)

C10H11N3O2 (±0.03 eV)

isomer: enthalpy above the lowest of these (eV)
- Cc1ccc(C[C@](N)(C#N)[N+](=O)[O-])cc1: 3.067
- N#CC[C@H](CN)c1ccc([N+](=O)[O-])cc1: 3.130
- N#Cc1ccc(C[C@H](CN)[N+](=O)[O-])cc1: 2.995
- NC/N=C/C=C/c1ccc([N+](=O)[O-])cc1: 3.832
- COC(=O)[C@](N)(C#N)Cc1ccncc1: 0.688
- CC(C)c1ccc2nc([N+](=O)[O-])[nH]c2c1: 2.623
- N#CC[C@H](Nc1ccc(N)cc1)C(=O)O: 0.000
- COc1ccc(NC(=O)NCC#N)cc1: 0.515

C9H18O (±0.009 eV)

- C[C@H]1C[C@H](C(C)(C)C)CO1: 0.011
- C[C@H]1C[C@@H](C(C)(C)C)CO1: 0.000

C18H26FN3O2 (±0.04 eV)

- O=C(c1nnoc1F)N1CCCC[C@H]2C[C@H]3CCCCC[C@@H]3C[C@@H]21: 0.000
- CN(C)[C@H]1CCC[C@H](C(=O)Nc2ccccc2)C[C@@](F)(/C=N/O)C1: 0.220

C5H4F3NO2 (±0.02 eV)

- N#CCOC(=O)CC(F)(F)F: 0.579
- N#C[C@H](CC(=O)O)C(F)(F)F: 0.000
- OCc1cc(C(F)(F)F)no1: 2.126
- N#CCC(=O)COC(F)(F)F: 0.940
- N#C[C@H](O)/C=C/OC(F)(F)F: 1.580
- C=C[C@H](N=C=O)OC(F)(F)F: 1.004
- O=[N+]([O-])CC#CCC(F)(F)F: 4.652
- Nc1ccc(OC(F)(F)F)o1: 1.126

C9H13NS (±0.02 eV)

- SCNCCc1ccccc1: 0.201
- c1nsc2c1CCCCCC2: 0.000

C17H25N3 (±0.013 eV)

- CN(c1cnnc2c1CCC2)[C@H]1CCC[C@@H]2CCC[C@H]21: 0.278
- CN(c1cnnc2c1CCC2)[C@H]1CCC[C@H]2CCC[C@H]21: 0.114
- CN(c1cnnc2c1CCC2)[C@H]1CCC[C@H]2CCC[C@@H]21: 0.000
- CN(c1cnnc2c1CCC2)[C@H]1CCC[C@@H]2CCC[C@@H]21: 0.202

C10H18F2Si (±0.01 eV)

- C[Si](C)(C)[C@H]1CCC=C[C@H]1C(F)F: 0.058
- C[Si](C)(C)[C@H]1CCC=C[C@@H]1C(F)F: 0.000

C9H16N2O2 (±0.01 eV)

- C=CO[C@H](/C=C/N(C)C)NC(C)=O: 0.000
- C=CO[C@H](/C=C\N(C)C)NC(C)=O: 0.151